One bond to hydrogen stretched or pressed: calculated positions (Å) and forces (kcal/mol/Å, ±0.2); atoms in the order of the SMILES, hydrogens last

molecule	bond	relaxed length (Å)	length (Å)	force on H, away from its neighbour (kcal/mol/Å)	energy above the relaxed shape (kcal/mol)
CO/C(CO)=N\C[C@@H]1CO1	C4–H15	1.093	1.312	-86.9	11.7

## CO/C(CO)=N\C[C@@H]1CO1

atom x y z Fx Fy Fz
C1 1.319 -1.837 -1.350 1.3 -0.3 -0.1
O2 0.713 -1.346 -0.158 -0.8 0.1 -0.4
C3 -0.473 -0.716 -0.254 3.1 1.7 -4.3
C4 -1.296 -0.880 -1.508 31.8 29.3 -56.3
O5 -2.495 -0.168 -1.412 6.8 -5.2 -2.5
N6 -0.959 -0.028 0.692 -0.5 0.3 -0.6
C7 -0.137 0.200 1.864 -0.8 -0.2 0.5
C8 0.706 1.442 1.701 0.0 -0.4 -0.3
C9 0.331 2.535 0.811 -0.4 0.1 -0.2
O10 1.371 1.613 0.452 -0.2 0.1 0.3
H11 2.225 -2.340 -1.031 -0.1 0.0 0.3
H12 1.576 -1.014 -2.015 -0.2 -0.4 0.4
H13 0.676 -2.548 -1.865 0.0 0.0 -0.3
H14 -1.494 -1.946 -1.663 2.2 2.2 -5.3
H15 -0.606 -0.454 -2.539 -44.8 -28.7 68.7
H16 -2.492 0.197 -0.512 1.4 1.0 0.2
H17 0.519 -0.645 2.079 0.0 0.2 -0.1
H18 -0.793 0.349 2.722 0.3 -0.1 -0.2
H19 1.324 1.676 2.562 0.2 0.0 0.2
H20 0.670 3.539 1.030 0.1 -0.2 -0.2
H21 -0.573 2.442 0.223 0.5 0.0 0.1